Isomers (computed, gas phase, 298.15 K):

**C11H16N2O2S (±0.7 kcal/mol)**

| isomer | relative enthalpy (kcal/mol) |
| --- | --- |
| CN(Cc1ccc(N)cc1)C(=O)C[S@@](C)=O | 0.0 |
| CN(/C=C/S(C)(=O)=O)Cc1ccc(N)cc1 | 10.5 |
| CN(/C=C/c1ccc(N)cc1)CS(C)(=O)=O | 12.1 |

**C11H20N2O2 (±0.2 kcal/mol)**

| isomer | relative enthalpy (kcal/mol) |
| --- | --- |
| CCO[C@@]1(C)CC[C@@H]2CN(C(N)=O)[C@@H]2C1 | 0.0 |
| CCO[C@@]1(C)CC[C@H]2CN(C(N)=O)[C@H]2C1 | 1.7 |
| CCO[C@@]1(C)CC[C@H]2CN(C(N)=O)[C@@H]2C1 | 7.0 |
| CCO[C@@]1(C)CC[C@@H]2CN(C(N)=O)[C@H]2C1 | 9.1 |

**C7H8ClFO (±0.5 kcal/mol)**

| isomer | relative enthalpy (kcal/mol) |
| --- | --- |
| F[C@@H](CCCl)c1ccco1 | 0.0 |
| FCC[C@@H](Cl)c1ccco1 | 1.2 |
| CC(C)c1cc(F)c(Cl)o1 | 7.8 |
| C=C/C=C(\CCl)C(=O)CF | 16.3 |

**C7H10F2O (±0.2 kcal/mol)**

| isomer | relative enthalpy (kcal/mol) |
| --- | --- |
| C=CC/C=C/[C@@H](O)C(F)F | 0.0 |
| C=CC/C=C\[C@@H](O)C(F)F | 1.3 |

**C15H18N2O4 (±0.9 kcal/mol)**

| isomer | relative enthalpy (kcal/mol) |
| --- | --- |
| O=C(N[C@@H]1C[C@H](C(=O)O)c2ncccc21)[C@H]1CCCOC1 | 0.0 |
| O=C(OC1CCCCC1)[C@@H]1CCc2nc([N+](=O)[O-])ccc21 | 65.6 |
| CO[C@@H]1[C@@H](C)C[C@H]1C(=O)Nc1cc(CO)c2conc2c1 | 76.2 |
| C=Cc1cccc(O[C@@H]2C[C@@H]3NCC[C@@H]3O[C@H]2[N+](=O)[O-])c1 | 109.1 |

**C15H20O2 (±0.3 kcal/mol)**

| isomer | relative enthalpy (kcal/mol) |
| --- | --- |
| c1coc(O[C@@H]2C[C@@H]3CC[C@H]4CCCC[C@]432)c1 | 0.0 |
| c1coc(O[C@@H]2C[C@H]3CC[C@@H]4CCCC[C@@]432)c1 | 2.4 |
| c1coc(O[C@@H]2C[C@@H]3CC[C@@H]4CCCC[C@@]432)c1 | 22.7 |
| c1coc(O[C@@H]2C[C@@H]3CC[C@H]4CCCC[C@@]432)c1 | 50.7 |